# Calculated reaction thermochemistry (gas phase, 298.15 K, ±3 kJ/mol)

reaction: type | heat of reaction (kJ/mol) | ΔG (kJ/mol)
- NC(Cc1ccc(Cl)cc1)C(=O)O + O[N+](=O)[O-] (nitric acid) ⇌ NC(Cc1ccc(Cl)c([N+](=O)[O-])c1)C(=O)O + O (water): nitration of the aromatic ring with nitric acid | -96.0 | -92.0
- Nc1ccc(CC(S)C(=O)O)cc1 + ClCl (chlorine) ⇌ Nc1ccc(CC(S)(Cl)C(=O)O)cc1 + Cl (hydrogen chloride): chlorination of a saturated carbon | -101.5 | -96.5
- O=C(O)C(CCO)C(F)(F)F + ClCl (chlorine) ⇌ O=C(O)C(C(Cl)CO)C(F)(F)F + Cl (hydrogen chloride): chlorination of a saturated carbon | -109.0 | -106.7
- O=C(O)C(CCO)Cc1ccccc1 + CN (methylamine) ⇌ CNC(=O)C(CCO)Cc1ccccc1 + O (water): condensation of the acid with methylamine | -31.1 | -27.7
- O=C(O)C(CCl)Cc1cccs1 + O[N+](=O)[O-] (nitric acid) ⇌ O=C(O)C(CCl)Cc1ccc([N+](=O)[O-])s1 + O (water): nitration of the aromatic ring with nitric acid | -110.9 | -103.3
- O=C(O)C(CF)C(=O)O + ClCl (chlorine) ⇌ O=C(O)C(C(=O)O)C(F)Cl + Cl (hydrogen chloride): chlorination of a saturated carbon | -118.0 | -117.9